Calculated conformers (gas phase, atoms numbered as in the SMILES, hydrogens last, machine-learned potential, ±0.4 kJ/mol):

CC[C@@H](Br)CCc1ccco1

conformer,shape,ΔE (kJ/mol)
1,C1-C2-C3-Br4 63°; C2-C3-C5-C6 174°; C3-C5-C6-C7 -58°; C5-C6-C7-C8 113°,0.00
2,C1-C2-C3-Br4 -68°; C2-C3-C5-C6 170°; C3-C5-C6-C7 -58°; C5-C6-C7-C8 112°,2.36
3,C1-C2-C3-Br4 170°; C2-C3-C5-C6 174°; C3-C5-C6-C7 -58°; C5-C6-C7-C8 113°,2.53
4,C1-C2-C3-Br4 64°; C2-C3-C5-C6 175°; C3-C5-C6-C7 -174°; C5-C6-C7-C8 -114°,4.28
5,C1-C2-C3-Br4 -69°; C2-C3-C5-C6 59°; C3-C5-C6-C7 56°; C5-C6-C7-C8 -117°,6.15

CC[C@@H](Br)CCl

conformer,shape,ΔE (kJ/mol)
1,C1-C2-C3-Br4 67°; C2-C3-C5-Cl6 68°,0.00
2,C1-C2-C3-Br4 -69°; C2-C3-C5-Cl6 60°,0.90
3,C1-C2-C3-Br4 178°; C2-C3-C5-Cl6 -53°,6.90
4,C1-C2-C3-Br4 66°; C2-C3-C5-Cl6 -56°,7.08
5,C1-C2-C3-Br4 65°; C2-C3-C5-Cl6 172°,7.20

CC[C@@H](Br)CN

conformer,shape,ΔE (kJ/mol)
1,C1-C2-C3-Br4 65°; C2-C3-C5-N6 178°; C3-C5-N6-H15 -58°,0.00
2,C1-C2-C3-Br4 65°; C2-C3-C5-N6 173°; C3-C5-N6-H15 -176°,0.28
3,C1-C2-C3-Br4 66°; C2-C3-C5-N6 -59°; C3-C5-N6-H15 -58°,1.70
4,C1-C2-C3-Br4 178°; C2-C3-C5-N6 -52°; C3-C5-N6-H15 176°,2.25
5,C1-C2-C3-Br4 177°; C2-C3-C5-N6 -56°; C3-C5-N6-H15 61°,3.03

CC[C@@H](Br)SC

conformer,shape,ΔE (kJ/mol)
1,C1-C2-C3-Br4 63°; C2-C3-S5-C6 173°,0.00
2,C1-C2-C3-Br4 -68°; C2-C3-S5-C6 169°,0.61
3,C1-C2-C3-Br4 170°; C2-C3-S5-C6 172°,1.21
4,C1-C2-C3-Br4 176°; C2-C3-S5-C6 -54°,2.22
5,C1-C2-C3-Br4 65°; C2-C3-S5-C6 -57°,2.92

CC[C@@H](Br)c1ccc(Cl)cc1

conformer,shape,ΔE (kJ/mol)
1,C1-C2-C3-Br4 175°; C2-C3-C5-C6 -57°,0.00
2,C1-C2-C3-Br4 64°; C2-C3-C5-C6 120°,0.84
3,C1-C2-C3-Br4 -66°; C2-C3-C5-C6 96°,4.66
4,C1-C2-C3-Br4 -60°; C2-C3-C5-C6 14°,11.52

CC[C@@H](Br)c1ccc(OC)cc1

conformer,shape,ΔE (kJ/mol)
1,C1-C2-C3-Br4 175°; C2-C3-C5-C6 128°; C7-C8-O9-C10 179°,0.00
2,C1-C2-C3-Br4 66°; C2-C3-C5-C6 133°; C7-C8-O9-C10 1°,0.57
3,C1-C2-C3-Br4 64°; C2-C3-C5-C6 131°; C7-C8-O9-C10 -180°,1.01
4,C1-C2-C3-Br4 -66°; C2-C3-C5-C6 95°; C7-C8-O9-C10 180°,4.63
5,C1-C2-C3-Br4 -67°; C2-C3-C5-C6 100°; C7-C8-O9-C10 1°,4.64